# Reaction enthalpies from bond strengths, computed (gas phase, 298.15 K, bond dissociation enthalpies in kJ/mol, ±2 kJ/mol)

COC(=O)CC(=O)N(C)c1cnno1 + [H][H] → CN(C(=O)CC(=O)O)c1cnno1 + C
Broken: O-C in COC(=O)CC(=O)N(C)c1cnno1 377, H-H in [H][H] 435
Formed: O-H in CN(C(=O)CC(=O)O)c1cnno1 466, C-H in C 438
ΔH = 812 - 904 = -92 kJ/mol